**Enthalpies of isomers, calculated (gas phase, 298.15 K, ±0.2 kcal/mol)**

C12H13ClO2:

{"isomer": "CC(=O)C/C=C(\\O)Cc1ccc(Cl)cc1", "relative_enthalpy_kcal_per_mol": 0.0}
{"isomer": "CC(=O)C/C=C(/O)Cc1ccc(Cl)cc1", "relative_enthalpy_kcal_per_mol": 4.4}

C7H6FNO2:

{"isomer": "C#C[C@@H]1C(=O)NC(=O)[C@H]1CF", "relative_enthalpy_kcal_per_mol": 0.0}
{"isomer": "C#C[C@@H]1C(=O)NC(=O)[C@@H]1CF", "relative_enthalpy_kcal_per_mol": 1.5}

C7H8F3NO4:

{"isomer": "CC(=O)CCC(=O)O/N=C\\OC(F)(F)F", "relative_enthalpy_kcal_per_mol": 0.0}
{"isomer": "CC(=O)CCC(=O)O/N=C/OC(F)(F)F", "relative_enthalpy_kcal_per_mol": 1.5}

C19H28N2O3:

{"isomer": "Cc1ccc(CCO)c(NC(=O)[C@@H]2CCC[C@@H]3C[C@H](N)CO[C@H]32)c1", "relative_enthalpy_kcal_per_mol": 0.0}
{"isomer": "Cc1ccc(CCO)c(NC(=O)[C@@H]2CCC[C@@H]3C[C@@H](N)CO[C@@H]32)c1", "relative_enthalpy_kcal_per_mol": 1.9}
{"isomer": "Cc1ccc(CCO)c(NC(=O)[C@@H]2CCC[C@@H]3C[C@@H](N)CO[C@H]32)c1", "relative_enthalpy_kcal_per_mol": 3.6}
{"isomer": "Cc1ccc(CCO)c(NC(=O)[C@@H]2CCC[C@@H]3C[C@H](N)CO[C@@H]32)c1", "relative_enthalpy_kcal_per_mol": 7.5}